## Vibrations, computed (isolated molecules, harmonic)

### C[C@@H]1CN([N+](=O)[O-])CCO1, C5H10N2O3

Vibrational wavenumbers, cm⁻¹: 82, 105, 167, 215, 220, 260, 342, 348, 365, 452, 491, 560, 594, 720, 792, 836, 863, 917, 932, 956, 1009, 1034, 1112, 1140, 1152, 1174, 1186, 1232, 1278, 1290, 1322, 1340, 1348, 1385, 1394, 1416, 1425, 1432, 1490, 1496, 1501, 1508, 1513, 1616, 2991, 3011, 3015, 3026, 3052, 3126, 3132, 3143, 3151, 3151
Zero-point energy: 104.1 kcal/mol
Entropy at 298.15 K (vibrations below 60 cm^-1 counted as 60): 391.6 J/(mol K)
Rotational constants (GHz): 2.555, 0.971, 0.731

### O=[N+]([O-])/C(Cc1ccc(C(F)(F)F)cc1)=N/O, C9H7F3N2O3

Vibrational wavenumbers, cm⁻¹: 3, 18, 24, 49, 55, 104, 152, 214, 242, 259, 291, 311, 381, 390, 409, 422, 437, 461, 504, 526, 550, 585, 602, 645, 650, 714, 746, 759, 791, 834, 857, 860, 884, 935, 980, 994, 1027, 1039, 1091, 1122, 1146, 1178, 1207, 1210, 1226, 1251, 1332, 1341, 1356, 1361, 1370, 1417, 1452, 1474, 1559, 1608, 1632, 1669, 1719, 3093, 3152, 3187, 3197, 3206, 3220, 3823
Zero-point energy: 101.9 kcal/mol
Entropy at 298.15 K (vibrations below 60 cm^-1 counted as 60): 518.8 J/(mol K)
Rotational constants (GHz): 0.978, 0.216, 0.199

### CN(C)[C@@H]1O[C@@H]2CNC[C@H]2C[C@@H]1C(C)(C)NCC1CCCC1, C18H35N3O

Vibrational wavenumbers, cm⁻¹: 10, 28, 33, 45, 75, 84, 108, 115, 139, 145, 171, 183, 207, 236, 244, 252, 257, 264, 291, 302, 309, 330, 343, 349, 388, 392, 410, 425, 441, 447, 480, 504, 514, 551, 557, 580, 607, 624, 662, 713, 742, 766, 790, 814, 850, 856, 862, 884, 892, 900, 924, 927, 932, 936, 958, 968, 983, 988, 1007, 1016, 1031, 1037, 1038, 1066, 1066, 1073, 1082, 1090, 1095, 1124, 1134, 1138, 1143, 1153, 1162, 1171, 1172, 1186, 1197, 1200, 1212, 1214, 1234, 1242, 1248, 1259, 1264, 1272, 1284, 1288, 1306, 1312, 1312, 1317, 1330, 1334, 1344, 1348, 1351, 1355, 1362, 1375, 1380, 1387, 1390, 1394, 1403, 1414, 1430, 1438, 1442, 1449, 1474, 1488, 1491, 1494, 1495, 1496, 1498, 1501, 1509, 1510, 1513, 1515, 1520, 1522, 1524, 1531, 1533, 1545, 2813, 2937, 2938, 2942, 2948, 2994, 3006, 3007, 3030, 3033, 3034, 3035, 3039, 3040, 3040, 3049, 3060, 3064, 3081, 3086, 3091, 3094, 3096, 3097, 3099, 3102, 3107, 3107, 3110, 3128, 3147, 3158, 3169, 3533, 3576
Zero-point energy: 330.0 kcal/mol
Entropy at 298.15 K (vibrations below 60 cm^-1 counted as 60): 645.1 J/(mol K)
Rotational constants (GHz): 0.319, 0.213, 0.184

### CN(C)[C@@H]1O[C@@H]2CNC[C@H]2C[C@H]1C(C)(C)NCC1CCCC1, C18H35N3O

Vibrational wavenumbers, cm⁻¹: 27, 31, 39, 55, 79, 84, 101, 106, 120, 137, 154, 169, 209, 224, 227, 241, 250, 262, 286, 292, 298, 311, 328, 339, 355, 373, 409, 413, 431, 460, 474, 510, 524, 546, 561, 586, 600, 621, 632, 683, 756, 770, 801, 826, 835, 846, 867, 882, 903, 918, 924, 930, 942, 952, 972, 978, 980, 983, 1002, 1015, 1024, 1034, 1057, 1060, 1070, 1079, 1092, 1101, 1115, 1118, 1131, 1139, 1142, 1153, 1167, 1171, 1174, 1184, 1201, 1206, 1209, 1213, 1232, 1240, 1245, 1251, 1262, 1274, 1288, 1291, 1302, 1308, 1317, 1321, 1329, 1331, 1336, 1341, 1347, 1354, 1362, 1374, 1383, 1389, 1398, 1410, 1412, 1414, 1426, 1434, 1442, 1449, 1474, 1482, 1486, 1490, 1496, 1498, 1500, 1502, 1504, 1508, 1512, 1514, 1521, 1524, 1525, 1529, 1532, 1536, 2912, 2931, 2995, 2998, 3000, 3008, 3012, 3017, 3022, 3022, 3032, 3033, 3035, 3036, 3039, 3051, 3063, 3074, 3079, 3081, 3083, 3090, 3094, 3096, 3099, 3102, 3110, 3114, 3115, 3118, 3122, 3123, 3140, 3498, 3580
Zero-point energy: 329.9 kcal/mol
Entropy at 298.15 K (vibrations below 60 cm^-1 counted as 60): 653.9 J/(mol K)
Rotational constants (GHz): 0.506, 0.144, 0.134